## Reaction thermochemistry, calculated (isolated molecules, 298.15 K, ±0.8 kcal/mol)

{"reaction": "COc1nc2ccc(CO)cc2[nH]1 + ClCl -> COc1nc2ccc(C(O)Cl)cc2[nH]1 + Cl", "heat_of_reaction_kcal_per_mol": -33.5, "gibbs_energy_of_reaction_kcal_per_mol": -32.5}
{"reaction": "COc1nc2ccc(Cc3ccccc3)cc2[nH]1 + ClCl -> ClCOc1nc2ccc(Cc3ccccc3)cc2[nH]1 + Cl", "heat_of_reaction_kcal_per_mol": -28.3, "gibbs_energy_of_reaction_kcal_per_mol": -27.3}
{"reaction": "COc1nc2ccc(Cl)cc2[nH]1 + O[N+](=O)[O-] -> COc1nc2c([N+](=O)[O-])cc(Cl)cc2[nH]1 + O", "heat_of_reaction_kcal_per_mol": -25.5, "gibbs_energy_of_reaction_kcal_per_mol": -24.1}